Electron affinities of radicals (calculated, gas phase, 298.15 K, machine-learned potential, ±2 kJ/mol)

radical: anion, electron affinity (kJ/mol)
COc1ccc([N]C(N)=S)cc1: COc1ccc([N-]C(N)=S)cc1, 257.6
CP(C)[N]C(=S)NCO: CP(C)[N-]C(=S)NCO, 268.5
CO[N]C(=S)NC(F)(F)F: CO[N-]C(=S)NC(F)(F)F, 276.2
COCNC([NH])=S: COCNC([NH-])=S, 287.8
CO[N]C(=S)Nc1ccc(C(F)(F)F)cc1: CO[N-]C(=S)Nc1ccc(C(F)(F)F)cc1, 288.4
COCNC(=S)[N]C(C)(C)C: COCNC(=S)[N-]C(C)(C)C, 290.2
COC[N]C(N)=S: COC[N-]C(N)=S, 293.3
COC[N]C(=S)NC(C)(C)C: COC[N-]C(=S)NC(C)(C)C, 294.5
CNC(=S)[N]OC(F)(F)F: CNC(=S)[N-]OC(F)(F)F, 294.6
COc1ccc(NC([NH])=S)cc1: COc1ccc(NC([NH-])=S)cc1, 295.0
CP(C)NC(=S)[N]CO: CP(C)NC(=S)[N-]CO, 299.3
COc1ccc([N]C(=S)NS(C)=O)cc1: COc1ccc([N-]C(=S)NS(C)=O)cc1, 303.5
COC(=O)NC(=S)[N]CN: COC(=O)NC(=S)[N-]CN, 307.3
COC(=O)[N]C(=S)NCN: COC(=O)[N-]C(=S)NCN, 308.4
COCNC(=S)[N]Cl: COCNC(=S)[N-]Cl, 309.6
CP(C)NC(=S)NC[O]: CP(C)NC(=S)NC[O-], 310.7
CNC(=S)[N]C(=O)O: CNC(=S)[N-]C(=O)O, 315.9
COc1ccc(NC(=S)[N]S(C)=O)cc1: COc1ccc(NC(=S)[N-]S(C)=O)cc1, 325.9
[CH2]S(=O)(=O)NC(=S)NC=O: [CH2-]S(=O)(=O)NC(=S)NC=O, 327.9
C[N]C(=S)NOC(F)(F)F: C[N-]C(=S)NOC(F)(F)F, 328.7
COC[N]C(=S)NCl: COC[N-]C(=S)NCl, 332.4
CONC(=S)[N]c1ccc(C(F)(F)F)cc1: CONC(=S)[N-]c1ccc(C(F)(F)F)cc1, 334.7
CS(=O)(=O)NC(=S)[N]C=O: CS(=O)(=O)NC(=S)[N-]C=O, 342.4
CONC(=S)[N]C(F)(F)F: CONC(=S)[N-]C(F)(F)F, 344.1
C[N]C(=S)NC(=O)O: C[N-]C(=S)NC(=O)O, 369.1
CS(=O)(=O)[N]C(=S)NC=O: CS(=O)(=O)[N-]C(=S)NC=O, 374.6
CNC(=S)NC([O])=O: CNC(=S)NC(=O)[O-], 388.0